**Conformers (calculated, isolated molecules, atoms numbered as in the SMILES, hydrogens last, machine-learned potential, ±0.1 kcal/mol)**

CC(C)(C)[C@]1(S)[C@H](Cl)[C@@](N)(O)O[C@@]1(S)OC(F)(F)F

conformer	shape	relative energy (kcal/mol)
1	C1-C2-C5-S6 -52°; C2-C5-S6-H29 84°; C7-C9-N10-H31 178°; C7-C9-O11-H33 64°; O12-C13-S14-H34 39°	0.00
2	C1-C2-C5-S6 65°; C2-C5-S6-H29 90°; C7-C9-N10-H31 173°; C7-C9-O11-H33 62°; O12-C13-S14-H34 -29°	1.43
3	C1-C2-C5-S6 52°; C2-C5-S6-H29 176°; C7-C9-N10-H31 -66°; C7-C9-O11-H33 -172°; O12-C13-S14-H34 -178°	2.56
4	C1-C2-C5-S6 -170°; C2-C5-S6-H29 -84°; C7-C9-N10-H31 57°; C7-C9-O11-H33 -174°; O12-C13-S14-H34 42°	2.98

CC(C)(C)[C@]1(S)[C@@H](Cl)[C@](N)(O)O[C@]1(S)OC(F)(F)F

conformer	shape	relative energy (kcal/mol)
1	C1-C2-C5-S6 -82°; C2-C5-S6-H29 71°; C7-C9-N10-H31 61°; C7-C9-O11-H33 171°; O12-C13-S14-H34 29°	0.00
2	C1-C2-C5-S6 -81°; C2-C5-S6-H29 -170°; C7-C9-N10-H31 -180°; C7-C9-O11-H33 -69°; O12-C13-S14-H34 86°	0.22
3	C1-C2-C5-S6 37°; C2-C5-S6-H29 -166°; C7-C9-N10-H31 -63°; C7-C9-O11-H33 -65°; O12-C13-S14-H34 65°	1.25
4	C1-C2-C5-S6 35°; C2-C5-S6-H29 96°; C7-C9-N10-H31 49°; C7-C9-O11-H33 95°; O12-C13-S14-H34 -11°	1.79

CC(C)(C)[C@]1(S)CCC[C@H](C(N)=O)CC1

conformer	shape	relative energy (kcal/mol)
1	C1-C2-C5-S6 68°; C2-C5-S6-H25 78°; C9-C10-C11-N12 118°; C10-C11-N12-H33 -177°	0.00
2	C1-C2-C5-S6 -167°; C2-C5-S6-H25 -151°; C9-C10-C11-N12 141°; C10-C11-N12-H33 172°	0.75
3	C1-C2-C5-S6 -168°; C2-C5-S6-H25 -166°; C9-C10-C11-N12 123°; C10-C11-N12-H33 180°	0.78
4	C1-C2-C5-S6 52°; C2-C5-S6-H25 -78°; C9-C10-C11-N12 14°; C10-C11-N12-H33 4°	1.41

CC(C)(C)[C@]1(S)CCC[C@@H](C(N)=O)CC1

conformer	shape	relative energy (kcal/mol)
1	C1-C2-C5-S6 172°; C2-C5-S6-H25 -79°; C9-C10-C11-N12 97°; C10-C11-N12-H33 179°	0.00
2	C1-C2-C5-S6 48°; C2-C5-S6-H25 169°; C9-C10-C11-N12 -117°; C10-C11-N12-H33 -2°	0.23
3	C1-C2-C5-S6 -166°; C2-C5-S6-H25 -56°; C9-C10-C11-N12 -96°; C10-C11-N12-H33 2°	1.67
4	C1-C2-C5-S6 166°; C2-C5-S6-H25 57°; C9-C10-C11-N12 -138°; C10-C11-N12-H33 -172°	1.76

CC(C)(C)[C@]1(S[C@@H](Br)c2ccccc2O)[C@@H]([N+](=O)[O-])N1C(N)=O

conformer	shape	relative energy (kcal/mol)
1	C1-C2-C5-S6 174°; C2-C5-S6-C7 145°; C5-S6-C7-Br8 -176°; S6-C7-C9-C10 -57°; C13-C14-O15-H38 151°; hydrogen bond O15-H···O18 2.02 Å	0.00
2	C1-C2-C5-S6 175°; C2-C5-S6-C7 142°; C5-S6-C7-Br8 174°; S6-C7-C9-C10 -36°; C13-C14-O15-H38 1°	2.25
3	C1-C2-C5-S6 171°; C2-C5-S6-C7 135°; C5-S6-C7-Br8 176°; S6-C7-C9-C10 130°; C13-C14-O15-H38 -171°	3.47
4	C1-C2-C5-S6 178°; C2-C5-S6-C7 103°; C5-S6-C7-Br8 95°; S6-C7-C9-C10 118°; C13-C14-O15-H38 154°	4.93
5	C1-C2-C5-S6 57°; C2-C5-S6-C7 112°; C5-S6-C7-Br8 141°; S6-C7-C9-C10 121°; C13-C14-O15-H38 1°	7.13

CC(C)(C)[C@]1(Sc2cnnc(CO)c2)CCCN[C@H]([N+](=O)[O-])C1

conformer	shape	relative energy (kcal/mol)
1	C1-C2-C5-S6 161°; C2-C5-S6-C7 63°; C5-S6-C7-C8 -107°; N10-C11-C12-O13 2°; C11-C12-O13-H36 -3°; hydrogen bond O13-H···N10 1.99 Å	0.00
2	C1-C2-C5-S6 -40°; C2-C5-S6-C7 -66°; C5-S6-C7-C8 116°; N10-C11-C12-O13 1°; C11-C12-O13-H36 -1°; hydrogen bond O13-H···N10 1.99 Å	0.53
3	C1-C2-C5-S6 -73°; C2-C5-S6-C7 166°; C5-S6-C7-C8 88°; N10-C11-C12-O13 1°; C11-C12-O13-H36 0°; hydrogen bond O13-H···N10 2.00 Å	1.04
4	C1-C2-C5-S6 -81°; C2-C5-S6-C7 71°; C5-S6-C7-C8 -101°; N10-C11-C12-O13 179°; C11-C12-O13-H36 -75°; hydrogen bond O13-H···O22 2.15 Å	1.24
5	C1-C2-C5-S6 -81°; C2-C5-S6-C7 59°; C5-S6-C7-C8 75°; N10-C11-C12-O13 -9°; C11-C12-O13-H36 10°; hydrogen bond O13-H···N10 2.00 Å	1.40